Calculated bond lengths and angles (isolated molecules, atoms numbered as in the SMILES, hydrogens last)

FC(F)N1CCC[C@H]1Cl

| bond | length (Å) |
| --- | --- |
| F1-C2 | 1.350 |
| C2-F3 | 1.350 |
| C2-N4 | 1.417 |
| N4-C5 | 1.471 |
| C5-C6 | 1.540 |
| C6-C7 | 1.537 |
| C7-C8 | 1.513 |
| C8-Cl9 | 1.859 |
| C8-N4 | 1.415 |

| angle | value (degrees) |
| --- | --- |
| F1-C2-F3 | 108.2 |
| F1-C2-N4 | 109.0 |
| F3-C2-N4 | 108.5 |
| C2-N4-C5 | 115.4 |
| C2-N4-C8 | 117.1 |
| C5-N4-C8 | 108.4 |
| N4-C5-C6 | 103.9 |
| C5-C6-C7 | 105.0 |
| C6-C7-C8 | 103.0 |
| C7-C8-Cl9 | 108.4 |
| C7-C8-N4 | 103.0 |
| Cl9-C8-N4 | 112.3 |

FC(F)N1CCC[C@H]2CNCS[C@H]21

| bond | length (Å) |
| --- | --- |
| F1-C2 | 1.355 |
| C2-F3 | 1.378 |
| C2-N4 | 1.408 |
| N4-C5 | 1.473 |
| C5-C6 | 1.515 |
| C6-C7 | 1.523 |
| C7-C8 | 1.529 |
| C8-C9 | 1.526 |
| C9-N10 | 1.460 |
| N10-C11 | 1.447 |
| C11-S12 | 1.806 |
| S12-C13 | 1.813 |
| C13-N4 | 1.470 |
| C13-C8 | 1.536 |

| angle | value (degrees) |
| --- | --- |
| F1-C2-F3 | 105.2 |
| F1-C2-N4 | 109.7 |
| F3-C2-N4 | 112.6 |
| C2-N4-C5 | 111.9 |
| C2-N4-C13 | 114.8 |
| C5-N4-C13 | 111.0 |
| N4-C5-C6 | 110.4 |
| C5-C6-C7 | 109.8 |
| C6-C7-C8 | 111.6 |
| C7-C8-C9 | 111.2 |
| C7-C8-C13 | 110.1 |
| C9-C8-C13 | 112.4 |
| C8-C9-N10 | 111.2 |
| C9-N10-C11 | 111.3 |

FC(F)N1CCC[C@H]2CNCS[C@@H]21

| bond | length (Å) |
| --- | --- |
| F1-C2 | 1.352 |
| C2-F3 | 1.378 |
| C2-N4 | 1.410 |
| N4-C5 | 1.471 |
| C5-C6 | 1.514 |
| C6-C7 | 1.519 |
| C7-C8 | 1.524 |
| C8-C9 | 1.532 |
| C9-N10 | 1.455 |
| N10-C11 | 1.435 |
| C11-S12 | 1.829 |
| S12-C13 | 1.827 |
| C13-N4 | 1.462 |
| C13-C8 | 1.529 |

| angle | value (degrees) |
| --- | --- |
| F1-C2-F3 | 105.3 |
| F1-C2-N4 | 109.8 |
| F3-C2-N4 | 112.6 |
| C2-N4-C5 | 111.9 |
| C2-N4-C13 | 113.7 |
| C5-N4-C13 | 112.2 |
| N4-C5-C6 | 110.4 |
| C5-C6-C7 | 109.6 |
| C6-C7-C8 | 110.5 |
| C7-C8-C9 | 109.7 |
| C7-C8-C13 | 111.0 |
| C9-C8-C13 | 110.9 |
| C8-C9-N10 | 116.4 |
| C9-N10-C11 | 112.4 |

FC(F)N1CCCC[C@H](CNc2ccns2)C1

| bond | length (Å) |
| --- | --- |
| F1-C2 | 1.353 |
| C2-F3 | 1.382 |
| C2-N4 | 1.398 |
| N4-C5 | 1.467 |
| C5-C6 | 1.524 |
| C6-C7 | 1.528 |
| C7-C8 | 1.530 |
| C8-C9 | 1.529 |
| C9-C10 | 1.528 |
| C10-N11 | 1.455 |
| N11-C12 | 1.374 |
| C12:C13 | 1.377 |
| C13:C14 | 1.416 |
| C14:N15 | 1.315 |
| N15:S16 | 1.657 |
| C9-C17 | 1.524 |
| C17-N4 | 1.458 |
| S16:C12 | 1.723 |

| angle | value (degrees) |
| --- | --- |
| F1-C2-F3 | 104.9 |
| F1-C2-N4 | 110.3 |
| F3-C2-N4 | 113.3 |
| C2-N4-C5 | 114.1 |
| C2-N4-C17 | 112.8 |
| C5-N4-C17 | 113.4 |
| N4-C5-C6 | 112.8 |
| C5-C6-C7 | 114.4 |
| C6-C7-C8 | 114.9 |
| C7-C8-C9 | 113.5 |
| C8-C9-C10 | 109.5 |
| C8-C9-C17 | 114.8 |
| C10-C9-C17 | 109.2 |
| C9-C10-N11 | 113.1 |

FC(F)N1CNC[C@H]1OCc1ccnc2ncncc12

| bond | length (Å) |
| --- | --- |
| F1-C2 | 1.354 |
| C2-F3 | 1.377 |
| C2-N4 | 1.400 |
| N4-C5 | 1.495 |
| C5-N6 | 1.443 |
| N6-C7 | 1.462 |
| C7-C8 | 1.522 |
| C8-O9 | 1.411 |
| O9-C10 | 1.419 |
| C10-C11 | 1.498 |
| C11:C12 | 1.367 |
| C12:C13 | 1.417 |
| C13:N14 | 1.312 |
| N14:C15 | 1.360 |
| C15:N16 | 1.358 |
| N16:C17 | 1.309 |
| C17:N18 | 1.361 |
| N18:C19 | 1.313 |
| C19:C20 | 1.414 |
| C8-N4 | 1.463 |
| C20:C11 | 1.420 |
| C20:C15 | 1.409 |

| angle | value (degrees) |
| --- | --- |
| F1-C2-F3 | 105.1 |
| F1-C2-N4 | 110.4 |
| F3-C2-N4 | 113.0 |
| C2-N4-C5 | 114.4 |
| C2-N4-C8 | 116.4 |
| C5-N4-C8 | 107.6 |
| N4-C5-N6 | 106.1 |
| C5-N6-C7 | 103.7 |
| N6-C7-C8 | 104.1 |
| C7-C8-O9 | 106.7 |
| C7-C8-N4 | 103.2 |
| O9-C8-N4 | 111.0 |
| C8-O9-C10 | 113.9 |
| O9-C10-C11 | 107.7 |

FC(F)N[C@H](Cl)n1cncn1

| bond | length (Å) |
| --- | --- |
| F1-C2 | 1.352 |
| C2-F3 | 1.344 |
| C2-N4 | 1.422 |
| N4-C5 | 1.410 |
| C5-Cl6 | 1.840 |
| C5-N7 | 1.424 |
| N7:C8 | 1.348 |
| C8:N9 | 1.314 |
| N9:C10 | 1.362 |
| C10:N11 | 1.318 |
| N11:N7 | 1.353 |

| angle | value (degrees) |
| --- | --- |
| F1-C2-F3 | 108.9 |
| F1-C2-N4 | 108.3 |
| F3-C2-N4 | 107.6 |
| C2-N4-C5 | 116.0 |
| N4-C5-Cl6 | 113.6 |
| N4-C5-N7 | 109.3 |
| Cl6-C5-N7 | 108.6 |
| C5-N7-C8 | 129.4 |
| C5-N7-N11 | 120.5 |
| C8-N7-N11 | 109.9 |
| N7-C8-N9 | 110.2 |
| C8-N9-C10 | 102.6 |
| N9-C10-N11 | 115.2 |
| C10-N11-N7 | 102.0 |